Distorted molecules: calculated positions (Å) and forces (eV/Å, ±0.009); atoms in the order of the SMILES, hydrogens last

# C=CCBc1ccc(C(F)(F)F)cc1

Energy above the relaxed shape: 10.94 eV

atom x y z Fx Fy Fz
C1 3.86 0.33 0.32 16.78 -12.00 1.07
C2 3.00 0.98 -0.10 -8.75 6.69 11.64
C3 2.16 1.54 1.21 -1.39 6.44 -3.37
B4 1.39 0.32 1.42 -2.21 -3.16 -0.53
C5 0.05 -0.11 0.56 0.82 3.66 -0.47
C6 -0.63 -1.25 0.93 -5.33 0.30 -4.83
C7 -1.98 -1.69 0.22 12.04 14.98 -2.51
C8 -2.22 -0.66 -0.77 -9.86 -13.13 1.51
C9 -3.58 -0.95 -1.60 -2.48 -3.88 3.93
F10 -3.93 -2.51 -1.43 1.61 3.31 -1.23
F11 -3.77 -0.62 -2.83 0.69 -0.10 0.35
F12 -4.68 -0.56 -0.85 1.52 0.70 -1.13
C13 -1.64 0.32 -1.17 6.39 15.49 -3.64
C14 -0.52 0.85 -0.46 0.47 -3.10 1.41
H15 4.55 0.17 1.23 -2.25 0.24 -1.35
H16 4.43 -0.30 -0.77 -0.83 1.57 3.23
H17 2.75 1.19 -0.91 -4.46 2.90 -12.81
H18 1.48 2.58 0.74 1.64 -3.02 1.34
H19 2.74 2.04 1.99 0.51 -0.57 -0.19
H20 1.89 -0.55 2.11 -0.41 0.30 -0.07
H21 -0.22 -1.86 1.61 1.45 -2.35 2.73
H22 -2.41 -2.41 0.48 -6.85 -10.51 3.25
H23 -2.14 1.31 -1.86 1.08 -3.72 1.53
H24 -0.11 1.87 -0.65 -0.17 -1.05 0.16

# O=C(Cc1ccc(Cl)cc1)O/N=C/CCO

Energy above the relaxed shape: 2.57 eV

atom x y z Fx Fy Fz
O1 -0.46 1.83 -0.83 0.17 -1.96 -1.48
C2 -0.34 0.67 -1.24 -0.44 3.00 3.34
C3 0.71 0.16 -2.14 1.84 6.61 2.44
C4 1.97 -0.08 -1.37 -0.25 -0.87 -0.66
C5 2.72 0.95 -0.91 1.63 3.37 1.08
C6 3.96 0.77 -0.24 -2.54 -3.18 -1.44
C7 4.41 -0.57 -0.04 -1.98 1.84 -0.76
Cl8 5.81 -0.80 0.80 2.21 -0.43 1.19
C9 3.68 -1.65 -0.49 -2.45 2.20 -1.60
C10 2.44 -1.34 -1.18 0.74 -3.67 0.09
O11 -1.05 -0.34 -0.68 -0.37 -0.64 -0.45
N12 -1.94 0.06 0.37 8.51 8.04 -1.65
C13 -2.76 -0.73 0.56 -10.39 -9.21 0.81
C14 -3.91 -0.54 1.60 2.43 4.26 -2.63
C15 -3.61 0.76 2.43 -0.51 -3.59 -0.49
O16 -3.67 1.90 1.74 -0.51 2.51 -1.78
H17 0.33 -0.61 -2.53 -2.42 -6.64 -3.50
H18 0.81 0.96 -2.88 0.36 -0.27 -0.06
H19 2.36 2.02 -1.05 0.47 -1.55 0.19
H20 4.47 1.58 0.12 1.30 1.67 0.79
H21 4.01 -2.64 -0.41 0.40 -1.22 0.25
H22 1.87 -2.25 -1.62 0.94 1.65 0.84
H23 -2.94 -1.62 -0.12 0.68 0.85 0.82
H24 -4.85 -0.41 1.09 0.07 0.05 -0.33
H25 -3.98 -1.39 2.14 -0.11 -2.94 2.32
H26 -2.70 0.68 2.93 1.66 -0.47 0.90
H27 -4.36 0.70 3.14 -1.44 0.71 1.62
H28 -2.93 1.94 1.11 -0.01 -0.09 0.14

# N#Cc1ccc(-c2cccnc2[C@H]2CO2)cc1

Energy above the relaxed shape: 3.01 eV

atom x y z Fx Fy Fz
N1 2.06 -4.32 -3.68 -2.24 5.25 5.49
C2 1.70 -3.48 -2.81 3.84 -9.43 -9.35
C3 1.35 -2.60 -1.92 -2.51 5.06 4.75
C4 1.01 -1.28 -2.30 1.43 0.74 -2.08
C5 0.77 -0.27 -1.41 -1.53 -0.10 2.09
C6 0.59 -0.57 -0.02 0.45 -2.57 -0.22
C7 0.15 0.36 0.99 -0.43 2.47 1.38
C8 0.94 0.58 2.20 -0.94 -4.58 -6.23
C9 0.58 1.46 3.03 -3.43 6.83 4.60
C10 -0.56 2.39 2.79 3.13 -7.99 -6.80
N11 -1.27 2.19 1.60 -0.51 4.39 5.83
C12 -1.01 1.25 0.82 3.74 -3.86 -2.83
C13 -1.81 1.13 -0.43 -0.79 -0.87 -0.31
C14 -2.75 2.19 -0.78 -0.90 0.42 1.01
O15 -1.59 2.07 -1.51 2.65 -0.21 -0.30
C16 0.79 -1.94 0.42 0.50 2.41 -4.43
C17 1.16 -2.86 -0.55 0.39 -2.32 0.58
H18 1.14 -1.00 -3.38 -0.31 -0.45 1.06
H19 0.47 0.73 -1.71 0.43 -0.11 -0.31
H20 1.74 -0.09 2.36 1.06 -0.49 0.15
H21 1.17 1.63 3.93 -0.16 0.02 0.09
H22 -0.81 3.06 3.43 -1.86 4.61 3.88
H23 -1.97 0.08 -0.77 -0.02 0.91 0.06
H24 -3.55 1.92 -1.43 -1.15 0.17 0.39
H25 -2.77 3.05 -0.08 -0.40 -0.75 -0.79
H26 0.62 -2.23 1.38 -0.43 -0.62 2.52
H27 1.27 -3.94 -0.24 0.01 1.09 -0.21